**Conformers of FC[C@@H](S)c1ccccc1 (calculated, gas phase, atoms numbered as in the SMILES, hydrogens last, machine-learned potential, ±0.4 kJ/mol)**

conformer: shape | ΔE (kJ/mol)
1: F1-C2-C3-S4 62°; C2-C3-S4-H14 -50°; C2-C3-C5-C6 -67° | 0.0
2: F1-C2-C3-S4 177°; C2-C3-S4-H14 -62°; C2-C3-C5-C6 117° | 3.8
3: F1-C2-C3-S4 176°; C2-C3-S4-H14 79°; C2-C3-C5-C6 -31° | 4.7
4: F1-C2-C3-S4 62°; C2-C3-S4-H14 90°; C2-C3-C5-C6 -50° | 9.0
5: F1-C2-C3-S4 -61°; C2-C3-S4-H14 -54°; C2-C3-C5-C6 110° | 10.9